Bond dissociation enthalpies, calculated (isolated molecules, 298.15 K, machine-learned potential, ±2 kJ/mol):

**CCCC#CCc1ccccc1**

bond: radicals formed | bond dissociation enthalpy (kJ/mol)
C-C: methyl radical ([CH3]) + [CH2]CC#CCc1ccccc1 | 380
C-C: ethyl radical ([CH2]C) + [CH2]C#CCc1ccccc1 | 324
C-C: [CH2]CC + [C]#CCc1ccccc1 | 521
C-C: [C]#CCCC + benzyl radical ([CH2]c1ccccc1) | 465
C-C: [CH2]C#CCCC + phenyl radical ([c]1ccccc1) | 378
C-H: [CH2]CCC#CCc1ccccc1 + hydrogen atom ([H]) | 422
C-H: C[CH]CC#CCc1ccccc1 + hydrogen atom ([H]) | 417
C-H: CC[CH]C#CCc1ccccc1 + hydrogen atom ([H]) | 368
C-H: CCCC#C[CH]c1ccccc1 + hydrogen atom ([H]) | 327
C-H: CCCC#CCc1[c]cccc1 + hydrogen atom ([H]) | 468
C-H: CCCC#CCc1c[c]ccc1 + hydrogen atom ([H]) | 471
C-H: CCCC#CCc1cc[c]cc1 + hydrogen atom ([H]) | 472

**CCCC#CP(C)C**

C-C: methyl radical ([CH3]) + [CH2]CC#CP(C)C | 380
C-C: ethyl radical ([CH2]C) + [CH2]C#CP(C)C | 319
C-C: [CH2]CC + [C]#CP(C)C | 485
C-P: [C]#CCCC + C[P]C | 464
C-P: CCCC#C[P]C + methyl radical ([CH3]) | 293
C-H: [CH2]CCC#CP(C)C + hydrogen atom ([H]) | 425
C-H: C[CH]CC#CP(C)C + hydrogen atom ([H]) | 419
C-H: CC[CH]C#CP(C)C + hydrogen atom ([H]) | 365
C-H: [CH2]P(C)C#CCCC + hydrogen atom ([H]) | 412

**CN(C)CC#CCC#N**

C-N: methyl radical ([CH3]) + C[N]CC#CCC#N | 338
C-N: C[N]C + [CH2]C#CCC#N | 286
C-C: [CH2]N(C)C + [C]#CCC#N | 491
C-C: [C]#CCN(C)C + [CH2]C#N | 474
C-C: [CH2]C#CCN(C)C + [C]#N | 442
C-H: [CH2]N(C)CC#CCC#N + hydrogen atom ([H]) | 391
C-H: CN(C)[CH]C#CCC#N + hydrogen atom ([H]) | 339
C-H: CN(C)CC#C[CH]C#N + hydrogen atom ([H]) | 347

**CN(C)CC#CCN**

C-N: methyl radical ([CH3]) + C[N]CC#CCN | 337
C-N: C[N]C + [CH2]C#CCN | 283
C-C: [CH2]N(C)C + [C]#CCN | 482
C-C: [C]#CCN(C)C + [CH2]N | 484
C-N: [CH2]C#CCN(C)C + amino radical ([NH2]) | 308
C-H: [CH2]N(C)CC#CCN + hydrogen atom ([H]) | 391
C-H: CN(C)[CH]C#CCN + hydrogen atom ([H]) | 340
C-H: CN(C)CC#C[CH]N + hydrogen atom ([H]) | 341
N-H: CN(C)CC#CC[NH] + hydrogen atom ([H]) | 423

**COC(=O)C#CCCO**

C-O: methyl radical ([CH3]) + [O]C(=O)C#CCCO | 367
C-O: methoxy radical (C[O]) + O=[C]C#CCCO | 406
C-C: CO[C]=O + [C]#CCCO | 514
C-C: [C]#CC(=O)OC + [CH2]CO | 535
C-C: [CH2]C#CC(=O)OC + [CH2]O | 319
C-O: [CH2]CC#CC(=O)OC + hydroxyl radical ([OH]) | 402
C-H: [CH2]OC(=O)C#CCCO + hydrogen atom ([H]) | 417
C-H: COC(=O)C#C[CH]CO + hydrogen atom ([H]) | 375
C-H: COC(=O)C#CC[CH]O + hydrogen atom ([H]) | 402
O-H: COC(=O)C#CCC[O] + hydrogen atom ([H]) | 444

**COC(=O)C#CCc1ccccc1**

C-O: methyl radical ([CH3]) + [O]C(=O)C#CCc1ccccc1 | 364
C-O: methoxy radical (C[O]) + O=[C]C#CCc1ccccc1 | 403
C-C: CO[C]=O + [C]#CCc1ccccc1 | 514
C-C: [C]#CC(=O)OC + benzyl radical ([CH2]c1ccccc1) | 474
C-C: [CH2]C#CC(=O)OC + phenyl radical ([c]1ccccc1) | 376
C-H: [CH2]OC(=O)C#CCc1ccccc1 + hydrogen atom ([H]) | 416
C-H: COC(=O)C#C[CH]c1ccccc1 + hydrogen atom ([H]) | 325
C-H: COC(=O)C#CCc1[c]cccc1 + hydrogen atom ([H]) | 468
C-H: COC(=O)C#CCc1c[c]ccc1 + hydrogen atom ([H]) | 472
C-H: COC(=O)C#CCc1cc[c]cc1 + hydrogen atom ([H]) | 473

**COC(=O)CC#CCCl**

C-O: methyl radical ([CH3]) + [O]C(=O)CC#CCCl | 369
C-O: methoxy radical (C[O]) + O=[C]CC#CCCl | 419
C-C: CO[C]=O + [CH2]C#CCCl | 334
C-C: [CH2]C(=O)OC + [C]#CCCl | 500
C-C: [C]#CCC(=O)OC + [CH2]Cl | 505
C-Cl: [CH2]C#CCC(=O)OC + chlorine atom ([Cl]) | 294
C-H: [CH2]OC(=O)CC#CCCl + hydrogen atom ([H]) | 417
C-H: COC(=O)[CH]C#CCCl + hydrogen atom ([H]) | 357
C-H: COC(=O)CC#C[CH]Cl + hydrogen atom ([H]) | 365

**COC(=O)CC#CCc1ccccc1**

C-O: methyl radical ([CH3]) + [O]C(=O)CC#CCc1ccccc1 | 366
C-O: methoxy radical (C[O]) + O=[C]CC#CCc1ccccc1 | 418
C-C: CO[C]=O + [CH2]C#CCc1ccccc1 | 333
C-C: [CH2]C(=O)OC + [C]#CCc1ccccc1 | 495
C-C: [C]#CCC(=O)OC + benzyl radical ([CH2]c1ccccc1) | 469
C-C: [CH2]C#CCC(=O)OC + phenyl radical ([c]1ccccc1) | 379
C-H: [CH2]OC(=O)CC#CCc1ccccc1 + hydrogen atom ([H]) | 417
C-H: COC(=O)[CH]C#CCc1ccccc1 + hydrogen atom ([H]) | 353
C-H: COC(=O)CC#C[CH]c1ccccc1 + hydrogen atom ([H]) | 326
C-H: COC(=O)CC#CCc1[c]cccc1 + hydrogen atom ([H]) | 463
C-H: COC(=O)CC#CCc1c[c]ccc1 + hydrogen atom ([H]) | 471
C-H: COC(=O)CC#CCc1cc[c]cc1 + hydrogen atom ([H]) | 465